**Proton affinities, computed (isolated molecules, 298.15 K, ±0.4 kcal/mol)**

CSCC(C)(C)c1ccccc1:

| ion formed | atom | proton affinity (kcal/mol) |
| --- | --- | --- |
| C[SH+]CC(C)(C)c1ccccc1 | S | 208.8 |

CCC(C)C#N:

| ion formed | atom | proton affinity (kcal/mol) |
| --- | --- | --- |
| CCC(C)C#[NH+] | N | 192.9 |

CCC(C)C(=O)O:

| ion formed | atom | proton affinity (kcal/mol) |
| --- | --- | --- |
| CCC(C)C(O)=[OH+] | O | 194.5 |

CCC(C)C(C)=O:

| ion formed | atom | proton affinity (kcal/mol) |
| --- | --- | --- |
| CCC(C)C(C)=[OH+] | O | 199.2 |

CCC(C)C(N)=O:

| ion formed | atom | proton affinity (kcal/mol) |
| --- | --- | --- |
| CCC(C)C(N)=[OH+] | O | 211.4 |

CCC(C)C1CO1:

| ion formed | atom | proton affinity (kcal/mol) |
| --- | --- | --- |
| CCC(C)C1C[OH+]1 | O | 194.6 |